Binding of pairs of molecules, calculated (isolated molecules, best geometry found, against the relaxed molecules far apart, machine-learned potential, ±0.4 kJ/mol):

| pair | energy gained on contact (kJ/mol) |
| --- | --- |
| CC=O with ClCl | 16.2 |
| C/N=C(/C)C=O with Clc1ccccc1 | 23.7 |